Relaxed molecules, calculated positions (Å). Atoms in the order of the SMILES, hydrogens last

# C#CCC[C@H](Br)C(F)F

Bonds of each atom but hydrogen, with their lengths:
C1: C2 1.204, H10 1.062
C2: C1 1.204, C3 1.462
C3: C2 1.462, C4 1.530, H11 1.089, H12 1.089
C4: C3 1.530, C5 1.515, H13 1.089, H14 1.092
C5: C4 1.515, Br6 1.948, C7 1.513, H15 1.087
Br6: C5 1.948
C7: C5 1.513, F8 1.360, F9 1.353, H16 1.088
F8: C7 1.360
F9: C7 1.353

Triple bond: C1#C2

Angles: C1–C2–C3 178°, C2–C3–C4 112°, C3–C4–C5 113°, C4–C5–Br6 111°, C4–C5–C7 113°, Br6–C5–C7 108°, C5–C7–F8 108°, C5–C7–F9 111°, F8–C7–F9 107°

atom,x (Å),y (Å),z (Å)
C1,2.400,-1.638,0.843
C2,1.453,-1.006,1.235
C3,0.286,-0.233,1.657
C4,-0.728,-0.052,0.526
C5,-0.142,0.634,-0.691
Br6,0.340,2.481,-0.303
C7,-1.087,0.647,-1.873
F8,-1.277,-0.637,-2.280
F9,-2.299,1.135,-1.521
H10,3.242,-2.199,0.520
H11,-0.199,-0.740,2.490
H12,0.612,0.741,2.020
H13,-1.583,0.517,0.889
H14,-1.088,-1.031,0.203
H15,0.783,0.156,-1.003
H16,-0.712,1.225,-2.715

# CC(=O)N/C=C/Cc1ccncc1

Bonds of each atom but hydrogen, with their lengths:
C1: C2 1.507, H14 1.086, H15 1.088, H16 1.087
C2: C1 1.507, O3 1.214, N4 1.372
O3: C2 1.214
N4: C2 1.372, C5 1.395, H17 1.003
C5: N4 1.395, C6 1.334, H18 1.080
C6: C5 1.334, C7 1.499, H19 1.086
C7: C6 1.499, C8 1.509, H20 1.091, H21 1.093
C8: C7 1.509, C9 1.393, C13 1.390
C9: C8 1.393, C10 1.388, H22 1.083
C10: C9 1.388, N11 1.336, H23 1.083
N11: C10 1.336, C12 1.335
C12: N11 1.335, C13 1.391, H24 1.082
C13: C8 1.390, C12 1.391, H25 1.082

Double bonds: C2=O3, C5=C6
Aromatic bonds: C8:C9, C8:C13, C9:C10, C10:N11, N11:C12, C12:C13

Angles: C1–C2–O3 123°, C1–C2–N4 115°, O3–C2–N4 122°, C2–N4–C5 122°, N4–C5–C6 124°, C5–C6–C7 123°, C6–C7–C8 112°, C7–C8–C9 121°, C7–C8–C13 122°, C9–C8–C13 117°, C8–C9–C10 119°, C9–C10–N11 124°, C10–N11–C12 116°, N11–C12–C13 124°, C8–C13–C12 119°

atom,x (Å),y (Å),z (Å)
C1,3.577,1.497,2.947
C2,2.558,0.444,2.594
O3,2.158,-0.374,3.397
N4,2.124,0.467,1.293
C5,1.194,-0.448,0.799
C6,0.746,-0.449,-0.457
C7,-0.273,-1.428,-0.957
C8,-1.552,-0.754,-1.388
C9,-2.260,0.069,-0.515
C10,-3.435,0.666,-0.949
N11,-3.945,0.509,-2.174
C12,-3.261,-0.279,-3.006
C13,-2.077,-0.923,-2.664
H14,3.279,1.966,3.880
H15,4.536,1.009,3.110
H16,3.693,2.256,2.177
H17,2.483,1.171,0.675
H18,0.869,-1.163,1.541
H19,1.099,0.300,-1.159
H20,0.126,-1.994,-1.800
H21,-0.494,-2.147,-0.164
H22,-1.897,0.248,0.489
H23,-3.999,1.307,-0.282
H24,-3.679,-0.400,-3.997
H25,-1.573,-1.549,-3.389